Isomers, computed (isolated molecules, 298.15 K, ±0.012 eV):

C19H25NOSi:

isomer: enthalpy above the lowest of these (eV)
- C[Si](C)(C)[C@@H]1C[C@H]1Oc1cncc(CCc2ccccc2)c1: 0.000
- C[Si](C)(C)[C@@H]1C[C@@H]1Oc1cncc(CCc2ccccc2)c1: 0.018

C13H21N3S:

- N[C@@H]1CCC[C@H]1CS[C@H]1CCCc2[nH]cnc21: 0.000
- N[C@@H]1CCC[C@@H]1CS[C@@H]1CCCc2[nH]cnc21: 0.006
- N[C@@H]1CCC[C@H]1CS[C@@H]1CCCc2[nH]cnc21: 0.055
- N[C@@H]1CCC[C@@H]1CS[C@H]1CCCc2[nH]cnc21: 0.107

C10H14O2:

- C=CC/C=C/CO[C@@H](C=C)C=O: 0.000
- C=CC/C=C\CO[C@@H](C=C)C=O: 0.021